Enthalpies of isomers, calculated (isolated molecules, 298.15 K, ±0.9 kJ/mol):

C7H9NO3

| isomer | relative enthalpy (kJ/mol) |
| --- | --- |
| C=C(/C=C/OC(C)=O)C(N)=O | 0 |
| C=C(/C=C\OC(C)=O)C(N)=O | 3 |

C8H13NO2

| isomer | relative enthalpy (kJ/mol) |
| --- | --- |
| C/N=C(\CC(=O)OC)C1CC1 | 0 |
| C/N=C(/CC(=O)OC)C1CC1 | 3 |